Calculated isomers (gas phase, 298.15 K, ±0.3 kcal/mol)

**C6H12S3**

isomer: enthalpy above the lowest of these (kcal/mol)
C=C(C)CSSCSC: 0.0
CSCSSCC1CC1: 10.3
SCSSCC1CCC1: 7.6

**C7H8N2O3**

N#C[C@@H]1CCC(=O)[C@H]([N+](=O)[O-])C1: 1.2
N#C[C@@H]1CCC(=O)[C@@H]([N+](=O)[O-])C1: 0.0